Acidities, computed (isolated molecules, 298.15 K, machine-learned potential, ±0.02 eV):

CSC(C)CCC=O:

| ion formed | atom | deprotonation enthalpy (eV) |
| --- | --- | --- |
| CSC(C)C[CH-]C=O | C | 15.597 |

O=C(O)CCC(=O)O:

| ion formed | atom | deprotonation enthalpy (eV) |
| --- | --- | --- |
| O=C([O-])CCC(=O)O | O | 14.034 |
| O=C(O)[CH-]CC(=O)O | C | 15.230 |